Calculated bond strengths of CN(C)C1CCN(F)C1 (gas phase, 298.15 K, some bonds left out, from a machine-learned potential, ±0.5 kcal/mol):

bond: radicals formed; bond dissociation enthalpy (kcal/mol)
C-H: CN(C)C1[CH]CN(F)C1 + hydrogen atom ([H]); 99.2
C-H: [CH2]N(C)C1CCN(F)C1 + hydrogen atom ([H]); 93.3
C-H: CN(C)[C]1CCN(F)C1 + hydrogen atom ([H]); 91.7
C-N: methyl radical ([CH3]) + C[N]C1CCN(F)C1; 77.8
C-N: C[N]C + FN1C[CH]CC1; 77.5
F-N: CN(C)C1CC[N]C1 + fluorine atom ([F]); 68.9